**Geometry (calculated, isolated molecules, Å, at the energy minimum)**

C#CCC[C@H](Cl)SC, C6H9ClS

Rotational constants (GHz): 2.060, 0.830, 0.753

17
C6H9ClS
C 0.57 0.06 -0.13
H -2.18 1.77 -1.38
S 1.75 -1.05 -0.91
H 0.05 -0.47 0.66
H 0.14 1.17 -1.91
C -1.53 1.41 -0.57
C -2.95 -0.00 1.18
H -0.83 -0.29 -1.68
H 3.34 -2.37 0.20
H 3.10 -0.83 1.06
Cl 1.39 1.44 0.69
C -0.40 0.57 -1.17
H -3.51 -0.57 1.88
H 1.91 -2.14 1.22
C -2.33 0.66 0.39
H -1.12 2.30 -0.08
C 2.60 -1.65 0.55

C#CCC[C@H](S)Cl, C5H7ClS

Rotational constants (GHz): 2.466, 1.067, 0.911

14
C5H7ClS
H 1.68 0.63 0.68
H -1.14 -0.72 0.71
C -0.09 0.66 -0.56
H -0.05 1.74 -0.71
C 1.28 -2.50 0.12
H -0.43 0.21 -1.49
H 1.27 -3.55 0.26
H 1.99 0.40 -1.03
C -1.12 0.35 0.50
H -2.55 2.05 -0.28
C 1.31 0.14 -0.23
S -2.80 0.76 0.01
C 1.32 -1.31 -0.04
Cl -0.66 1.14 2.05

C=C(C)[C@H](Cl)C[SiH3], C5H11ClSi

Rotational constants (GHz): 2.066, 1.234, 0.947

18
C5H11ClSi
H 1.62 0.09 -1.10
H -2.60 0.88 1.07
H 0.15 2.51 -0.48
H 2.32 -1.07 0.02
H -1.57 -0.24 2.11
C 0.76 0.13 0.88
H -1.59 2.22 -0.64
H -0.91 -1.40 -1.67
C -1.63 0.46 1.29
Cl 1.92 1.40 1.45
H -0.43 1.23 -1.53
H 0.64 -0.53 1.73
H 1.04 -2.77 -1.95
C -0.61 1.74 -0.59
Si 0.27 -1.97 -0.98
H -0.19 -2.85 0.11
C -0.56 0.78 0.56
C 1.37 -0.61 -0.30